Relaxed molecules, calculated positions (Å). Atoms in the order of the SMILES, hydrogens last

## C=CC/C=C/C=C/C=C\OC(C)=O

Bonds of each atom but hydrogen, with their lengths:
C1: C2 1.332, H14 1.080, H15 1.083
C2: C1 1.332, C3 1.501, H16 1.084
C3: C2 1.501, C4 1.499, H17 1.093, H18 1.093
C4: C3 1.499, C5 1.341, H19 1.086
C5: C4 1.341, C6 1.446, H20 1.086
C6: C5 1.446, C7 1.347, H21 1.086
C7: C6 1.347, C8 1.445, H22 1.084
C8: C7 1.445, C9 1.336, H23 1.082
C9: C8 1.336, O10 1.381, H24 1.078
O10: C9 1.381, C11 1.362
C11: O10 1.362, C12 1.496, O13 1.200
C12: C11 1.496, H25 1.088, H26 1.087, H27 1.084
O13: C11 1.200

Double bonds: C1=C2, C4=C5, C6=C7, C8=C9, C11=O13

Angles: C1–C2–C3 124°, C2–C3–C4 112°, C3–C4–C5 125°, C4–C5–C6 124°, C5–C6–C7 124°, C6–C7–C8 123°, C7–C8–C9 125°, C8–C9–O10 120°, C9–O10–C11 117°, O10–C11–C12 110°, O10–C11–O13 124°, C12–C11–O13 126°

atom x y z
C1 -2.783 5.102 1.889
C2 -1.828 4.201 1.663
C3 -1.923 2.754 2.050
C4 -1.881 1.855 0.851
C5 -0.932 0.935 0.624
C6 -0.905 0.079 -0.541
C7 0.037 -0.859 -0.759
C8 0.045 -1.716 -1.923
C9 0.950 -2.667 -2.172
O10 1.983 -2.880 -1.281
C11 2.845 -3.897 -1.561
C12 3.901 -3.981 -0.505
O13 2.745 -4.607 -2.523
H14 -2.670 6.131 1.581
H15 -3.702 4.829 2.392
H16 -0.921 4.500 1.150
H17 -2.854 2.598 2.601
H18 -1.099 2.493 2.719
H19 -2.676 1.984 0.122
H20 -0.134 0.806 1.349
H21 -1.700 0.209 -1.269
H22 0.831 -0.992 -0.033
H23 -0.741 -1.592 -2.656
H24 0.949 -3.312 -3.036
H25 4.450 -3.042 -0.464
H26 3.436 -4.134 0.465
H27 4.575 -4.798 -0.734

## C=CC(=O)/C=C/[C@@H](O)CO

Bonds of each atom but hydrogen, with their lengths:
C1: C2 1.335, H11 1.080, H12 1.081
C2: C1 1.335, C3 1.483, H13 1.082
C3: C2 1.483, O4 1.221, C5 1.485
O4: C3 1.221
C5: C3 1.485, C6 1.334, H14 1.079
C6: C5 1.334, C7 1.490, H15 1.084
C7: C6 1.490, O8 1.411, C9 1.517, H16 1.098
O8: C7 1.411, H17 0.962
C9: C7 1.517, O10 1.424, H18 1.093, H19 1.092
O10: C9 1.424, H20 0.958

Double bonds: C1=C2, C3=O4, C5=C6

Angles: C1–C2–C3 126°, C2–C3–O4 119°, C2–C3–C5 119°, O4–C3–C5 122°, C3–C5–C6 120°, C5–C6–C7 124°, C6–C7–O8 110°, C6–C7–C9 111°, O8–C7–C9 110°, C7–C9–O10 106°

atom x y z
C1 -3.567 -0.673 -0.789
C2 -3.340 -0.139 0.413
C3 -2.005 0.100 1.012
O4 -1.937 0.560 2.141
C5 -0.786 -0.222 0.228
C6 0.420 -0.070 0.778
C7 1.701 -0.359 0.075
O8 1.443 -0.841 -1.226
C9 2.568 0.884 0.008
O10 3.761 0.491 -0.662
H11 -4.576 -0.820 -1.146
H12 -2.767 -0.980 -1.448
H13 -4.161 0.152 1.055
H14 -0.870 -0.586 -0.784
H15 0.487 0.287 1.799
H16 2.254 -1.113 0.651
H17 2.293 -0.853 -1.677
H18 2.784 1.247 1.016
H19 2.040 1.658 -0.553
H20 4.260 1.275 -0.894

## C#C[C@@H]1CC[C@@H]1CC=C

Bonds of each atom but hydrogen, with their lengths:
C1: C2 1.207, H10 1.062
C2: C1 1.207, C3 1.451
C3: C2 1.451, C4 1.550, C6 1.561, H11 1.091
C4: C3 1.550, C5 1.543, H12 1.088, H13 1.087
C5: C4 1.543, C6 1.546, H14 1.089, H15 1.088
C6: C3 1.561, C5 1.546, C7 1.524, H16 1.090
C7: C6 1.524, C8 1.495, H17 1.092, H18 1.092
C8: C7 1.495, C9 1.332, H19 1.086
C9: C8 1.332, H20 1.080, H21 1.083

Double bond: C8=C9
Triple bond: C1#C2

Angles: C1–C2–C3 178°, C2–C3–C4 119°, C2–C3–C6 119°, C4–C3–C6 88°, C3–C4–C5 88°, C4–C5–C6 89°, C3–C6–C5 88°, C3–C6–C7 114°, C5–C6–C7 113°, C6–C7–C8 111°, C7–C8–C9 125°

atom x y z
C1 3.028 -0.397 1.577
C2 2.398 -0.109 0.589
C3 1.610 0.246 -0.577
C4 0.940 1.643 -0.632
C5 -0.286 0.982 -1.297
C6 0.194 -0.386 -0.760
C7 -0.474 -0.786 0.550
C8 -1.887 -1.223 0.331
C9 -2.956 -0.608 0.834
H10 3.591 -0.650 2.441
H11 2.198 0.083 -1.481
H12 0.717 2.005 0.369
H13 1.467 2.418 -1.183
H14 -0.232 1.033 -2.383
H15 -1.273 1.307 -0.974
H16 0.155 -1.219 -1.462
H17 0.103 -1.595 1.004
H18 -0.451 0.051 1.251
H19 -2.030 -2.095 -0.301
H20 -3.957 -0.961 0.636
H21 -2.852 0.264 1.467

## O=C(CCF)/N=C\Br

Bonds of each atom but hydrogen, with their lengths:
O1: C2 1.204
C2: O1 1.204, C3 1.503, N6 1.416
C3: C2 1.503, C4 1.511, H9 1.090, H10 1.091
C4: C3 1.511, F5 1.387, H11 1.088, H12 1.086
F5: C4 1.387
N6: C2 1.416, C7 1.249
C7: N6 1.249, Br8 1.912, H13 1.080
Br8: C7 1.912

Double bonds: O1=C2, N6=C7

Angles: O1–C2–C3 125°, O1–C2–N6 121°, C3–C2–N6 114°, C2–C3–C4 111°, C3–C4–F5 108°, C2–N6–C7 122°, N6–C7–Br8 125°

atom x y z
O1 0.291 -0.749 -1.646
C2 0.021 -0.703 -0.474
C3 -0.678 0.445 0.199
C4 -0.914 1.585 -0.764
F5 -1.555 2.608 -0.082
N6 0.274 -1.801 0.383
C7 1.362 -1.951 0.977
Br8 2.846 -0.750 0.879
H9 -1.621 0.085 0.611
H10 -0.070 0.775 1.043
H11 0.024 1.973 -1.155
H12 -1.546 1.280 -1.593
H13 1.566 -2.795 1.620

## CC[C@@H]1C(=O)NC(=O)[C@H]1c1ccco1

Bonds of each atom but hydrogen, with their lengths:
C1: C2 1.522, H15 1.089, H16 1.089, H17 1.090
C2: C1 1.522, C3 1.523, H18 1.094, H19 1.090
C3: C2 1.523, C4 1.519, C9 1.540, H20 1.092
C4: C3 1.519, O5 1.204, N6 1.383
O5: C4 1.204
N6: C4 1.383, C7 1.381, H21 1.008
C7: N6 1.381, O8 1.202, C9 1.533
O8: C7 1.202
C9: C3 1.540, C7 1.533, C10 1.481, H22 1.092
C10: C9 1.481, C11 1.357, O14 1.362
C11: C10 1.357, C12 1.433, H23 1.076
C12: C11 1.433, C13 1.354, H24 1.074
C13: C12 1.354, O14 1.361, H25 1.074
O14: C10 1.362, C13 1.361

Double bonds: C4=O5, C7=O8
Aromatic bonds: C10:C11, C10:O14, C11:C12, C12:C13, C13:O14

Angles: C1–C2–C3 112°, C2–C3–C4 112°, C2–C3–C9 115°, C4–C3–C9 105°, C3–C4–O5 127°, C3–C4–N6 108°, O5–C4–N6 125°, C4–N6–C7 115°, N6–C7–O8 126°, N6–C7–C9 107°, O8–C7–C9 127°, C3–C9–C7 105°, C3–C9–C10 116°, C7–C9–C10 112°, C9–C10–C11 134°, C9–C10–O14 116°, C11–C10–O14 110°, C10–C11–C12 106°, C11–C12–C13 106°, C12–C13–O14 111°, C10–O14–C13 107°

atom x y z
C1 1.226 0.729 -2.207
C2 -0.130 1.318 -1.845
C3 -0.849 0.503 -0.778
C4 -2.260 1.015 -0.542
O5 -3.090 1.274 -1.375
N6 -2.445 1.132 0.824
C7 -1.334 0.830 1.587
O8 -1.288 0.840 2.788
C9 -0.190 0.520 0.614
C10 0.535 -0.714 0.994
C11 1.793 -0.962 1.437
C12 1.872 -2.377 1.651
C13 0.656 -2.873 1.323
O14 -0.175 -1.874 0.918
H15 1.115 -0.284 -2.592
H16 1.716 1.330 -2.971
H17 1.887 0.681 -1.342
H18 -0.013 2.345 -1.488
H19 -0.772 1.363 -2.725
H20 -0.953 -0.529 -1.118
H21 -3.323 1.411 1.232
H22 0.510 1.355 0.693
H23 2.563 -0.228 1.598
H24 2.715 -2.941 2.003
H25 0.236 -3.861 1.323

## O=C(O)/C=C/C=C/C=C\O

Bonds of each atom but hydrogen, with their lengths:
O1: C2 1.207
C2: O1 1.207, O3 1.351, C4 1.470
O3: C2 1.351, H11 0.965
C4: C2 1.470, C5 1.343, H12 1.082
C5: C4 1.343, C6 1.439, H13 1.085
C6: C5 1.439, C7 1.350, H14 1.085
C7: C6 1.350, C8 1.442, H15 1.086
C8: C7 1.442, C9 1.344, H16 1.081
C9: C8 1.344, O10 1.354, H17 1.078
O10: C9 1.354, H18 0.960

Double bonds: O1=C2, C4=C5, C6=C7, C8=C9

Angles: O1–C2–O3 122°, O1–C2–C4 126°, O3–C2–C4 112°, C2–C4–C5 120°, C4–C5–C6 124°, C5–C6–C7 123°, C6–C7–C8 124°, C7–C8–C9 125°, C8–C9–O10 127°

atom x y z
O1 1.544 -1.467 3.271
C2 0.365 -1.213 3.313
O3 -0.381 -1.427 4.419
C4 -0.440 -0.654 2.218
C5 0.132 -0.379 1.034
C6 -0.571 0.166 -0.097
C7 0.035 0.430 -1.274
C8 -0.639 0.975 -2.426
C9 -0.064 1.246 -3.610
O10 1.235 1.068 -3.948
H11 0.221 -1.795 5.078
H12 -1.491 -0.479 2.405
H13 1.192 -0.584 0.926
H14 -1.631 0.368 0.014
H15 1.097 0.213 -1.338
H16 -1.696 1.184 -2.342
H17 -0.628 1.653 -4.434
H18 1.717 0.697 -3.205